# Geometry (computed, isolated molecules, Å, at the energy minimum)

## NC(=O)[C@@]1(F)C[C@H](S(N)(=O)=O)CCOO1, C6H11FN2O5S

Rotational constants (GHz): 0.834, 0.419, 0.339

26
NC(=O)[C@@]1(F)C[C@H](S(N)(=O)=O)CCOO1 C6H11FN2O5S
H -1.04 -0.40 -1.26
C 2.37 -0.31 1.10
S 0.21 2.01 -1.46
H 3.44 -0.50 1.09
H 0.57 -1.10 -1.36
O 0.75 3.23 -0.92
H 2.41 1.62 0.21
O 0.45 -1.50 1.49
F -0.59 -2.78 -0.06
H -1.75 2.14 -2.46
H 2.46 0.30 -0.95
O 1.79 -1.61 0.94
H 2.09 0.08 2.08
H -3.54 -1.90 1.73
C -1.78 -1.10 1.14
H -1.79 2.86 -0.94
O 0.62 1.53 -2.74
H -0.02 1.09 0.66
O -1.96 0.05 1.51
N -2.67 -2.10 1.27
H -2.45 -3.02 0.96
C 0.49 0.74 -0.24
N -1.43 2.11 -1.50
C -0.46 -1.50 0.45
C -0.12 -0.58 -0.71
C 2.00 0.64 -0.02

## C/N=C(\CC#N)c1ccc(N)cc1, C10H11N3

Rotational constants (GHz): 1.581, 0.458, 0.372

24
C/N=C(\CC#N)c1ccc(N)cc1 C10H11N3
H 2.08 -0.42 -3.48
C 3.06 -0.63 0.18
H 2.42 -1.58 -1.56
H -1.21 -0.78 3.12
N 3.90 -0.18 0.83
N 0.98 0.60 -2.00
H -3.35 1.31 0.05
H -3.32 0.33 3.51
H 2.10 1.34 -3.59
C 2.12 0.50 -2.89
C -2.46 0.79 0.39
H -4.14 1.16 2.32
C -1.26 -0.38 2.11
C -2.42 0.29 1.69
H 3.08 0.53 -2.36
C 1.99 -1.19 -0.64
N -3.52 0.39 2.53
H -1.41 1.05 -1.46
C 0.92 -0.15 -0.97
C -0.19 -0.54 1.25
C -0.23 -0.03 -0.05
C -1.38 0.64 -0.46
H 1.54 -2.03 -0.11
H 0.69 -1.04 1.62

## N#CC[C@@H]1O[C@@H]1CC(=O)O, C6H7NO3

Rotational constants (GHz): 2.692, 0.712, 0.618

17
N#CC[C@@H]1O[C@@H]1CC(=O)O C6H7NO3
O -0.59 0.04 2.06
H -1.78 0.91 -0.22
H 1.93 -1.46 0.80
C -1.72 1.10 -2.30
O 1.31 0.43 -1.50
H 0.33 2.20 -0.87
C 1.25 0.38 -0.07
C -1.15 0.59 -1.05
H -1.16 -0.49 -1.09
O 0.24 -1.99 2.53
C 0.25 1.12 -0.84
C 0.99 -0.97 0.54
C 0.13 -0.88 1.78
N -2.17 1.52 -3.28
H -0.37 -1.87 3.28
H 0.49 -1.62 -0.17
H 2.01 0.97 0.42

## N#CC[C@@H]1O[C@H]1CC(=O)O, C6H7NO3

Rotational constants (GHz): 3.419, 0.554, 0.526

17
N#CC[C@@H]1O[C@H]1CC(=O)O C6H7NO3
H -2.37 2.05 1.19
C 1.29 -1.49 -1.67
C -1.79 1.14 1.37
O 2.44 -1.42 -2.35
N -0.87 1.15 3.82
H 2.43 -2.15 -2.99
H 1.61 0.51 -1.01
O 0.45 -2.33 -1.87
H 1.85 -0.73 0.21
C -0.65 1.06 0.39
C -1.30 1.15 2.74
C -0.20 -0.23 -0.13
O -1.01 0.65 -0.93
H -0.71 -1.12 0.19
C 1.21 -0.42 -0.61
H -2.45 0.29 1.22
H 0.06 1.88 0.43

## O=C[C@@H](NCc1c[nH]c(Cl)c1)c1ccccc1, C13H13ClN2O

Rotational constants (GHz): 0.652, 0.345, 0.266

30
O=C[C@@H](NCc1c[nH]c(Cl)c1)c1ccccc1 C13H13ClN2O
C 1.97 -0.11 -0.39
H 0.27 -2.51 -1.96
H -2.37 -2.78 0.26
H 0.05 -2.12 0.64
Cl 1.59 3.75 0.21
C -1.61 1.30 1.74
C -1.59 -2.75 -0.51
N 2.41 1.40 1.17
C 1.84 2.06 0.12
C -1.77 0.33 -0.86
C 2.49 0.07 0.86
H 1.07 1.39 -1.81
C -1.04 0.07 1.42
H 2.20 -2.21 -0.45
N 0.38 -1.66 -1.41
H 2.73 1.84 2.02
C 1.56 1.17 -0.87
C -1.11 -0.42 0.12
H -2.84 2.13 -1.30
O -1.62 -3.48 -1.47
C -2.25 2.05 0.76
C -2.34 1.55 -0.54
H 2.34 -1.43 -2.03
H -1.54 1.68 2.75
C -0.48 -1.74 -0.26
H -1.79 -0.04 -1.87
C 1.78 -1.42 -1.09
H -0.52 -0.50 2.18
H 2.90 -0.64 1.56
H -2.69 3.01 1.01

## NCO/N=C/c1ncccn1, C6H8N4O

Rotational constants (GHz): 3.624, 0.485, 0.439

19
NCO/N=C/c1ncccn1 C6H8N4O
H -0.82 1.30 -1.41
N 1.44 -0.67 0.15
H 4.34 -1.29 -1.44
H 3.07 -1.80 0.67
C -0.40 0.71 -0.60
H -3.93 -0.76 1.20
C 2.65 -1.16 -0.09
N -1.03 0.53 0.50
C 0.93 0.12 -0.80
C 2.72 -0.06 -2.18
H 3.19 0.20 -3.12
H -2.24 1.20 2.53
H -2.51 -1.05 1.96
O -2.25 1.17 0.48
N 1.51 0.45 -1.96
N -3.32 -0.45 1.93
H -3.78 1.56 1.70
C -2.92 0.90 1.73
C 3.35 -0.88 -1.26